## Calculated electron affinities of radicals (gas phase, 298.15 K, from a machine-learned potential, ±0.02 eV)

radical: anion; electron affinity (eV)
[NH]CCC=CCBr: [NH-]CCC=CCBr; 1.069
[NH]CNc1cccc(Cl)c1: [NH-]CNc1cccc(Cl)c1; 1.574
NC[N]c1cccc(Cl)c1: NC[N-]c1cccc(Cl)c1; 2.096
[NH]C(O)(O)Cc1ccc([N+](=O)[O-])cc1: [NH-]C(O)(O)Cc1ccc([N+](=O)[O-])cc1; 2.364
C#C[C](O)C(=O)C[N+](=O)[O-]: C#C[C-](O)C(=O)C[N+](=O)[O-]; 2.473
[O]Cc1ccc(C(F)(F)F)o1: [O-]Cc1ccc(C(F)(F)F)o1; 2.517
NC([O])(O)Cc1ccc([N+](=O)[O-])cc1: NC([O-])(O)Cc1ccc([N+](=O)[O-])cc1; 3.181
C#CC([O])C(=O)C[N+](=O)[O-]: C#CC([O-])C(=O)C[N+](=O)[O-]; 3.399
[C]#CC(O)C(=O)C[N+](=O)[O-]: [C-]#CC(O)C(=O)C[N+](=O)[O-]; 3.966